**Computed reaction enthalpies from bond strengths (isolated molecules, 298.15 K, bond dissociation enthalpies in kJ/mol, ±2 kJ/mol)**

c1cnc(C2CC2)cn1 + hydrogen peroxide (OO) → Oc1cnc(C2CC2)cn1 + water (O); broken C-H in c1cnc(C2CC2)cn1 452.3, O-O in hydrogen peroxide (OO) 209.5; formed C-O in Oc1cnc(C2CC2)cn1 476.5, H-O in water (O) 496.4; ΔH 661.8 - 972.9 = -311.1 kJ/mol

c1cnccn1 + hydrogen bromide (Br) → Brc1cnccn1 + hydrogen ([H][H]); broken C-H in c1cnccn1 449.7, Br-H in hydrogen bromide (Br) 364.7; formed C-Br in Brc1cnccn1 321.9, H-H in hydrogen ([H][H]) 435.4; ΔH 814.4 - 757.3 = 57.1 kJ/mol

C#Cc1cccnc1F + ammonia (N) → C#Cc1cccnc1N + hydrogen fluoride (F); broken C-F in C#Cc1cccnc1F 526.8, N-H in ammonia (N) 448.6; formed C-N in C#Cc1cccnc1N 452.6, F-H in hydrogen fluoride (F) 570.3; ΔH 975.4 - 1022.9 = -47.5 kJ/mol